Tautomeric equilibria (computed, isolated molecules, 298.15 K, ±0.6 kcal/mol)

| tautomer A | tautomer B | ΔH (A to B) (kcal/mol) | ΔG (A to B) (kcal/mol) | B at equilibrium (%) |
| --- | --- | --- | --- | --- |
| CC(=O)CCC(=O)C(O)C=CCO | CC(=O)CCC(=O)C(=O)CCCO | -10.3 | -10.6 | >99 |
| C=C(O)CCC(=O)C(O)=CCCO | CC(=O)CCC(=O)C(=O)CCCO | -11.9 | -14.4 | >99 |
| CC(=O)C=CC(O)C(O)=CCCO | CC(=O)CCC(=O)C(=O)CCCO | -23.9 | -24.2 | >99 |
| CC(O)=CCC(=O)C(O)C=CCO | CC(=O)CCC(=O)C(=O)CCCO | -23.8 | -24.3 | >99 |
| CC(O)=CCC(=O)C(O)=CCF | CC(=O)CCC(=O)C(=O)CCF | -12.7 | -13.7 | >99 |
| CC(=O)C=CC(=O)C(O)CCF | CC(=O)CCC(=O)C(=O)CCF | -10.7 | -11.3 | >99 |
| C=C(O)C=CC(O)C(O)=CCF | CC(=O)CCC(=O)C(=O)CCF | -33.4 | -33.9 | >99 |
| CC(=O)CC=C(O)C(O)=CCF | CC(=O)CCC(=O)C(=O)CCF | -14.0 | -14.9 | >99 |